## Calculated enthalpies of isomers (isolated molecules, 298.15 K, ±0.015 eV)

### C10H14O3

isomer: enthalpy above the lowest of these (eV)
C=C[C@@H]1CCC(=O)[C@@H](C(=O)OC)C1: 0.016
C=C[C@@H]1CCC(=O)[C@H](C(=O)OC)C1: 0.000

### C6H13NO2S

COCC(=O)N(C)CSC: 1.154
CSCC(=O)N(C)CCO: 0.599
CSCNC(=O)[C@@H](C)CO: 0.206
CS(=O)(=O)N1CCCCC1: 0.625
C=CCNS(=O)(=O)CCC: 1.345
CC(=O)NCC[C@@H](O)CS: 0.000
CS[C@@H](CCN)OC(C)=O: 0.346
CC(C)[C@@]1(S)C[C@]1(O)NO: 2.786
CN(CCCO)C(=O)CS: 0.546
CSCC(=N)OCCCO: 0.886
COCCC(=N)OCSC: 1.530
CO/C(CCO)=N/CSC: 1.339

### C4H8FNO3

COCNC(=O)OCF: 0.807
COC[C@@H](F)C[N+](=O)[O-]: 4.132
COCOC(=O)NCF: 0.826
NC(=O)C[C@@H](O)[C@@H](O)F: 0.000
O=[N+]([O-])[C@@H](CO)CCF: 3.609

### C9H15F4NO4S

CN(C)[C@@]1(OC(F)(F)F)[C@H](CO)OC[C@@H](O)[C@]1(F)S: 0.063
CN(C)[C@@]1(OC(F)(F)F)[C@H](CO)OC[C@@H](O)[C@@]1(F)S: 0.000
CN(C)[C@@]1(OC(F)(F)F)[C@@H](CO)OC[C@H](O)[C@@]1(F)S: 0.156
CN(C)[C@@]1(OC(F)(F)F)[C@@H](CO)OC[C@@H](O)[C@]1(F)S: 0.153

### C7H16N2O

CCN1CCN(CO)CC1: 0.323
CCN1CCN(OC)CC1: 1.874
NCN1CCC(CO)CC1: 0.000

### C2H4BrN3

[N-]=[N+]=NCCBr: 0.000
BrN1CCN=N1: 0.756